Conformers, computed (gas phase, atoms numbered as in the SMILES, hydrogens last, from a machine-learned potential, ±0.004 eV):

CN(C)[C@H]1CCC[C@@]1(NC(=O)Nc1cc[nH]n1)[Si](C)(C)C:

conformer: shape | energy above the lowest (eV)
- 1: C1-N2-C4-C5 161°; C7-C8-N9-C10 -53°; C8-N9-C10-O11 0°; N9-C10-N12-C13 -3°; C10-N12-C13-C14 -176°; hydrogen bond N9-H···N17 1.92 Å | 0.000
- 2: C1-N2-C4-C5 -27°; C7-C8-N9-C10 -179°; C8-N9-C10-O11 -2°; N9-C10-N12-C13 1°; C10-N12-C13-C14 175°; hydrogen bond N9-H···N17 1.94 Å | 0.081
- 3: C1-N2-C4-C5 85°; C7-C8-N9-C10 50°; C8-N9-C10-O11 -6°; N9-C10-N12-C13 -7°; C10-N12-C13-C14 -173°; hydrogen bond N9-H···N17 1.91 Å | 0.171
- 4: C1-N2-C4-C5 100°; C7-C8-N9-C10 178°; C8-N9-C10-O11 8°; N9-C10-N12-C13 -177°; C10-N12-C13-C14 -8° | 0.214

CS[C@H](O)CC(=O)CO:

- 1: C1-S2-C3-O4 -57°; S2-C3-O4-H14 -76°; S2-C3-C5-C6 63°; C3-C5-C6-O7 50°; C5-C6-C8-O9 -177°; hydrogen bond O4-H···O7 2.01 Å; hydrogen bond O9-H···O7 2.06 Å | 0.000
- 2: C1-S2-C3-O4 60°; S2-C3-O4-H14 53°; S2-C3-C5-C6 -63°; C3-C5-C6-O7 -59°; C5-C6-C8-O9 179°; hydrogen bond O9-H···O7 2.04 Å | 0.061
- 3: C1-S2-C3-O4 59°; S2-C3-O4-H14 176°; S2-C3-C5-C6 -175°; C3-C5-C6-O7 -16°; C5-C6-C8-O9 175°; hydrogen bond O4-H···O7 2.04 Å; hydrogen bond O9-H···O7 2.04 Å | 0.085
- 4: C1-S2-C3-O4 66°; S2-C3-O4-H14 50°; S2-C3-C5-C6 -177°; C3-C5-C6-O7 85°; C5-C6-C8-O9 6°; hydrogen bond O9-H···O4 1.99 Å | 0.097